Bond strengths (calculated, isolated molecules, 298.15 K, machine-learned potential, ±0.02 eV)

NCCS:

| bond | radicals formed | bond dissociation enthalpy (eV) |
| --- | --- | --- |
| N-H | [NH]CCS + [H] | 4.328 |
| C-H | NC[CH]S + [H] | 4.036 |
| C-H | N[CH]CS + [H] | 3.932 |
| S-H | NCC[S] + [H] | 3.773 |
| C-N | [NH2] + [CH2]CS | 3.713 |
| C-C | [CH2]N + [CH2]S | 3.343 |
| C-S | [CH2]CN + [SH] | 3.290 |

NCC[SiH3]:

| bond | radicals formed | bond dissociation enthalpy (eV) |
| --- | --- | --- |
| N-H | [NH]CC[SiH3] + [H] | 4.342 |
| C-H | NC[CH][SiH3] + [H] | 4.205 |
| Si-H | NCC[SiH2] + [H] | 4.020 |
| C-H | N[CH]C[SiH3] + [H] | 3.950 |
| C-Si | [CH2]CN + [SiH3] | 3.739 |
| C-N | [NH2] + [CH2]C[SiH3] | 3.624 |
| C-C | [CH2]N + [CH2][SiH3] | 3.454 |

NCCc1ccc(N)cc1:

| bond | radicals formed | bond dissociation enthalpy (eV) |
| --- | --- | --- |
| C-H | NCCc1c[c]c(N)cc1 + [H] | 4.901 |
| C-H | NCCc1[c]cc(N)cc1 + [H] | 4.866 |
| C-C | [CH2]CN + Nc1cc[c]cc1 | 4.526 |
| C-N | NCCc1cc[c]cc1 + [NH2] | 4.502 |
| N-H | [NH]CCc1ccc(N)cc1 + [H] | 4.352 |
| C-H | N[CH]Cc1ccc(N)cc1 + [H] | 3.988 |
| N-H | [NH]c1ccc(CCN)cc1 + [H] | 3.901 |
| C-H | NC[CH]c1ccc(N)cc1 + [H] | 3.829 |
| C-N | [NH2] + [CH2]Cc1ccc(N)cc1 | 3.762 |
| C-C | [CH2]N + [CH2]c1ccc(N)cc1 | 3.031 |

Nc1ccc(CCC(=O)O)cc1:

| bond | radicals formed | bond dissociation enthalpy (eV) |
| --- | --- | --- |
| C-H | Nc1[c]cc(CCC(=O)O)cc1 + [H] | 4.903 |
| C-H | Nc1c[c]c(CCC(=O)O)cc1 + [H] | 4.862 |
| O-H | Nc1ccc(CCC([O])=O)cc1 + [H] | 4.746 |
| C-O | Nc1ccc(CC[C]=O)cc1 + [OH] | 4.735 |
| C-N | [NH2] + O=C(O)CCc1cc[c]cc1 | 4.508 |
| C-C | Nc1cc[c]cc1 + [CH2]CC(=O)O | 4.496 |
| C-H | Nc1ccc(C[CH]C(=O)O)cc1 + [H] | 4.071 |
| C-C | [CH2]Cc1ccc(N)cc1 + O=[C]O | 4.064 |
| N-H | [NH]c1ccc(CCC(=O)O)cc1 + [H] | 3.908 |
| C-H | Nc1ccc([CH]CC(=O)O)cc1 + [H] | 3.795 |
| C-C | [CH2]c1ccc(N)cc1 + [CH2]C(=O)O | 3.178 |

Nc1ccc(CCF)cc1:

| bond | radicals formed | bond dissociation enthalpy (eV) |
| --- | --- | --- |
| C-F | [CH2]Cc1ccc(N)cc1 + [F] | 4.932 |
| C-H | Nc1[c]cc(CCF)cc1 + [H] | 4.909 |
| C-H | Nc1c[c]c(CCF)cc1 + [H] | 4.877 |
| C-C | Nc1cc[c]cc1 + [CH2]CF | 4.533 |
| C-N | [NH2] + FCCc1cc[c]cc1 | 4.520 |
| C-H | Nc1ccc(C[CH]F)cc1 + [H] | 4.331 |
| N-H | [NH]c1ccc(CCF)cc1 + [H] | 3.934 |
| C-H | Nc1ccc([CH]CF)cc1 + [H] | 3.832 |
| C-C | [CH2]c1ccc(N)cc1 + [CH2]F | 3.434 |

Nc1ccc(CCO)cc1:

| bond | radicals formed | bond dissociation enthalpy (eV) |
| --- | --- | --- |
| C-H | Nc1[c]cc(CCO)cc1 + [H] | 4.906 |
| C-H | Nc1c[c]c(CCO)cc1 + [H] | 4.871 |
| O-H | Nc1ccc(CC[O])cc1 + [H] | 4.592 |
| C-C | Nc1cc[c]cc1 + [CH2]CO | 4.548 |
| C-N | [NH2] + OCCc1cc[c]cc1 | 4.517 |
| C-O | [CH2]Cc1ccc(N)cc1 + [OH] | 4.158 |
| C-H | Nc1ccc(C[CH]O)cc1 + [H] | 4.127 |
| N-H | [NH]c1ccc(CCO)cc1 + [H] | 3.929 |
| C-H | Nc1ccc([CH]CO)cc1 + [H] | 3.868 |
| C-C | [CH2]c1ccc(N)cc1 + [CH2]O | 3.243 |

O=C(O)CCC1CCC1:

| bond | radicals formed | bond dissociation enthalpy (eV) |
| --- | --- | --- |
| C-O | O=[C]CCC1CCC1 + [OH] | 4.743 |
| O-H | [O]C(=O)CCC1CCC1 + [H] | 4.743 |
| C-H | O=C(O)CCC1C[CH]C1 + [H] | 4.381 |
| C-H | O=C(O)CCC1[CH]CC1 + [H] | 4.357 |
| C-H | O=C(O)C[CH]C1CCC1 + [H] | 4.306 |
| C-H | O=C(O)CC[C]1CCC1 + [H] | 4.275 |
| C-H | O=C(O)[CH]CC1CCC1 + [H] | 4.076 |
| C-C | O=[C]O + [CH2]CC1CCC1 | 4.047 |
| C-C | [CH2]CC(=O)O + [CH]1CCC1 | 3.928 |
| C-C | [CH2]C(=O)O + [CH2]C1CCC1 | 3.704 |

O=C(O)CCC1CO1:

| bond | radicals formed | bond dissociation enthalpy (eV) |
| --- | --- | --- |
| O-H | [O]C(=O)CCC1CO1 + [H] | 4.778 |
| C-O | O=[C]CCC1CO1 + [OH] | 4.761 |
| C-H | O=C(O)CCC1[CH]O1 + [H] | 4.495 |
| C-H | O=C(O)CC[C]1CO1 + [H] | 4.471 |
| C-H | O=C(O)C[CH]C1CO1 + [H] | 4.297 |
| C-C | [CH2]CC(=O)O + [CH]1CO1 | 4.198 |
| C-H | O=C(O)[CH]CC1CO1 + [H] | 4.119 |
| C-C | O=[C]O + [CH2]CC1CO1 | 4.069 |
| C-C | [CH2]C(=O)O + [CH2]C1CO1 | 3.669 |